Computed vibrations (gas phase, harmonic)

**CC(=O)N[C@@H]1CC[C@@H]2NCCC[C@H]2N[C@@H]2NCC[C@@H]21, C14H26N4O**

Frequencies (harmonic, cm-1): 15, 47, 57, 66, 90, 96, 134, 154, 171, 195, 217, 239, 267, 286, 329, 340, 358, 388, 409, 436, 453, 467, 483, 522, 542, 584, 586, 623, 629, 652, 717, 725, 758, 768, 807, 834, 846, 868, 870, 897, 904, 914, 931, 955, 974, 983, 994, 1009, 1011, 1030, 1058, 1061, 1067, 1076, 1099, 1104, 1114, 1130, 1146, 1152, 1158, 1176, 1190, 1195, 1222, 1226, 1237, 1252, 1261, 1273, 1288, 1301, 1311, 1323, 1333, 1342, 1350, 1357, 1365, 1375, 1378, 1383, 1385, 1393, 1394, 1402, 1405, 1415, 1420, 1449, 1476, 1480, 1482, 1485, 1488, 1491, 1493, 1494, 1499, 1502, 1530, 1536, 1732, 2967, 2983, 3010, 3013, 3018, 3022, 3024, 3029, 3049, 3053, 3056, 3065, 3070, 3074, 3075, 3076, 3078, 3090, 3099, 3125, 3134, 3147, 3486, 3495, 3533, 3587
Zero-point energy: 256.2 kcal/mol
Entropy at 298.15 K (vibrations below 60 cm^-1 counted as 60): 563.4 J/(mol K)
Rotational constants (GHz): 0.566, 0.273, 0.221

**O[C@@H]1NC[C@@H]2CCC[C@@H]21, C7H13NO**

Frequencies (harmonic, cm-1): 83, 174, 228, 266, 333, 368, 420, 508, 538, 603, 661, 703, 788, 844, 882, 905, 919, 933, 963, 998, 1008, 1037, 1046, 1081, 1126, 1140, 1149, 1187, 1205, 1226, 1246, 1286, 1290, 1302, 1310, 1321, 1337, 1350, 1359, 1382, 1402, 1422, 1461, 1487, 1496, 1511, 1526, 2976, 2995, 3031, 3036, 3040, 3072, 3083, 3085, 3100, 3104, 3114, 3538, 3816
Zero-point energy: 125.5 kcal/mol
Entropy at 298.15 K (vibrations below 60 cm^-1 counted as 60): 361.5 J/(mol K)
Rotational constants (GHz): 2.568, 1.621, 1.159

**O[C@@H]1NC[C@H]2CCC[C@H]21, C7H13NO**

Frequencies (harmonic, cm-1): 86, 173, 216, 285, 309, 370, 372, 502, 549, 593, 677, 723, 800, 844, 872, 912, 914, 939, 973, 997, 1006, 1017, 1034, 1054, 1064, 1138, 1142, 1181, 1205, 1214, 1227, 1245, 1282, 1296, 1311, 1319, 1332, 1350, 1355, 1370, 1390, 1413, 1474, 1490, 1495, 1511, 1522, 3018, 3036, 3038, 3041, 3052, 3079, 3087, 3093, 3099, 3103, 3114, 3546, 3836
Zero-point energy: 125.4 kcal/mol
Entropy at 298.15 K (vibrations below 60 cm^-1 counted as 60): 362.3 J/(mol K)
Rotational constants (GHz): 2.976, 1.435, 1.166